**Reaction enthalpies from bond strengths (computed, gas phase, 298.15 K, bond dissociation enthalpies in kcal/mol, ±0.5 kcal/mol)**

OCc1ccc(O)cc1 + water (O) -> hydrogen peroxide (OO) + Cc1ccc(O)cc1
Broken: O-C in OCc1ccc(O)cc1 81.2, O-H in water (O) 118.6
Formed: O-O in hydrogen peroxide (OO) 50.1, C-H in Cc1ccc(O)cc1 89.0
ΔH = 199.8 - 139.1 = 60.7 kcal/mol